Tautomeric equilibria (calculated, gas phase, 298.15 K, ±0.3 to 0.7 kcal/mol)

| tautomer A | tautomer B | ΔH (A to B) (kcal/mol) | ΔG (A to B) (kcal/mol) |
| --- | --- | --- | --- |
| COCC=CCNC(C)=O | COCC=CCN=C(C)O | 11.2 | 13.1 |
| COCC=CCNC(C)=O | C=C(O)NCC=CCOC | 25.0 | 25.6 |
| CC(Cc1ncncn1)(NN)c1noc(N)n1 | CC(C=C1N=CNC=N1)(NN)c1noc(N)n1 | 21.1 | 20.1 |
| CC(Cc1ncncn1)(NN)c1noc(N)n1 | CC(C=C1N=CN=CN1)(NN)c1nc(=N)o[nH]1 | 36.0 | 36.6 |
| CC(Cc1ncncn1)(NN)c1noc(N)n1 | CC(C=C1N=CNC=N1)(NN)c1nc(=N)o[nH]1 | 39.5 | 39.9 |
| CC(Cc1ncncn1)(NN)c1noc(N)n1 | CC(C=C1N=CN=CN1)(NN)c1noc(=N)[nH]1 | 27.8 | 27.5 |
| CC(=O)NC1CCC(c2ccccc2)C1 | C=C(O)NC1CCC(c2ccccc2)C1 | 24.6 | 25.1 |
| CC(=O)NC1CCC(c2ccccc2)C1 | CC(O)=NC1CCC(c2ccccc2)C1 | 12.3 | 12.3 |
| CC(=O)NCC=CF | C=C(O)NCC=CF | 24.8 | 25.7 |
| CC(=O)NCC=CF | CC(O)=NCC=CF | 12.8 | 13.3 |
| Nc1c[nH]c(Br)n1 | Nc1cnc(Br)[nH]1 | 2.2 | 1.6 |
| CN(C)COC(=O)Cc1ccccc1 | CN(C)COC(O)=Cc1ccccc1 | 22.2 | 22.6 |